## Conformers, computed (isolated molecules, atoms numbered as in the SMILES, hydrogens last, machine-learned potential, ±0.4 kJ/mol)

### C=C/C=C/C=C/C=C/SC

conformer: shape | relative energy (kJ/mol)
1: C1-C2-C3-C4 -180°; C3-C4-C5-C6 180°; C5-C6-C7-C8 -180°; C7-C8-S9-C10 -179° | 0.0
2: C1-C2-C3-C4 180°; C3-C4-C5-C6 -180°; C5-C6-C7-C8 24°; C7-C8-S9-C10 -149° | 10.9
3: C1-C2-C3-C4 -25°; C3-C4-C5-C6 180°; C5-C6-C7-C8 -180°; C7-C8-S9-C10 -151° | 12.4
4: C1-C2-C3-C4 -180°; C3-C4-C5-C6 -17°; C5-C6-C7-C8 179°; C7-C8-S9-C10 -154° | 12.6
5: C1-C2-C3-C4 -26°; C3-C4-C5-C6 180°; C5-C6-C7-C8 -179°; C7-C8-S9-C10 175° | 13.0

### C=C/C=C/C=C/C=C\SC

1: C1-C2-C3-C4 180°; C3-C4-C5-C6 -180°; C5-C6-C7-C8 -180°; C7-C8-S9-C10 180° | 0.0
2: C1-C2-C3-C4 -25°; C3-C4-C5-C6 180°; C5-C6-C7-C8 -176°; C7-C8-S9-C10 -158° | 12.9
3: C1-C2-C3-C4 25°; C3-C4-C5-C6 -180°; C5-C6-C7-C8 -177°; C7-C8-S9-C10 -156° | 13.0
4: C1-C2-C3-C4 -26°; C3-C4-C5-C6 179°; C5-C6-C7-C8 179°; C7-C8-S9-C10 180° | 13.2
5: C1-C2-C3-C4 179°; C3-C4-C5-C6 -20°; C5-C6-C7-C8 179°; C7-C8-S9-C10 179° | 13.2

### C=C/C=C/C=C\C=C\SC

1: C1-C2-C3-C4 180°; C3-C4-C5-C6 -180°; C5-C6-C7-C8 180°; C7-C8-S9-C10 -179° | 0.0
2: C1-C2-C3-C4 -179°; C3-C4-C5-C6 -173°; C5-C6-C7-C8 38°; C7-C8-S9-C10 -149° | 11.5
3: C1-C2-C3-C4 26°; C3-C4-C5-C6 180°; C5-C6-C7-C8 -179°; C7-C8-S9-C10 152° | 12.4
4: C1-C2-C3-C4 179°; C3-C4-C5-C6 -37°; C5-C6-C7-C8 174°; C7-C8-S9-C10 -174° | 14.0

### Cc1ccc(/C=C(\O)COC(F)(F)F)cc1

1: C4-C5-C6-C7 3°; C6-C7-O8-H23 160°; C6-C7-C9-O10 -134°; C7-C9-O10-C11 -167°; C9-O10-C11-F12 -57°; hydrogen bond O8-H···O10 2.20 Å | 0.0
2: C4-C5-C6-C7 137°; C6-C7-O8-H23 -6°; C6-C7-C9-O10 -4°; C7-C9-O10-C11 175°; C9-O10-C11-F12 -62° | 0.8
3: C4-C5-C6-C7 41°; C6-C7-O8-H23 9°; C6-C7-C9-O10 -112°; C7-C9-O10-C11 -165°; C9-O10-C11-F12 -57° | 1.7
4: C4-C5-C6-C7 0°; C6-C7-O8-H23 -164°; C6-C7-C9-O10 140°; C7-C9-O10-C11 -87°; C9-O10-C11-F12 -60°; hydrogen bond O8-H···O10 2.23 Å | 2.3
5: C4-C5-C6-C7 -135°; C6-C7-O8-H23 2°; C6-C7-C9-O10 123°; C7-C9-O10-C11 -70°; C9-O10-C11-F12 -50° | 3.1

### CSCCCC(N)=O

1: C1-S2-C3-C4 -67°; S2-C3-C4-C5 -55°; C3-C4-C5-C6 87°; C4-C5-C6-N7 -148°; C5-C6-N7-H18 174° | 0.0
2: C1-S2-C3-C4 -179°; S2-C3-C4-C5 58°; C3-C4-C5-C6 58°; C4-C5-C6-N7 -102°; C5-C6-N7-H18 171° | 0.8
3: C1-S2-C3-C4 -68°; S2-C3-C4-C5 -61°; C3-C4-C5-C6 -66°; C4-C5-C6-N7 158°; C5-C6-N7-H18 -10° | 2.1
4: C1-S2-C3-C4 74°; S2-C3-C4-C5 -175°; C3-C4-C5-C6 69°; C4-C5-C6-N7 -159°; C5-C6-N7-H18 -173° | 4.4

### CN(C)[C@H](/N=N/c1ccc(F)nn1)c1nccs1

1: C1-N2-C4-N5 -75°; N2-C4-N5-N6 120°; N5-N6-C7-C8 -29°; N2-C4-C14-N15 149° | 0.0
2: C1-N2-C4-N5 -177°; N2-C4-N5-N6 134°; N5-N6-C7-C8 -15°; N2-C4-C14-N15 -140° | 6.2
3: C1-N2-C4-N5 74°; N2-C4-N5-N6 120°; N5-N6-C7-C8 22°; N2-C4-C14-N15 -75° | 8.3